## Electron affinities of radicals (computed, isolated molecules, 298.15 K, ±0.5 kcal/mol)

radical	anion	electron affinity (kcal/mol)
[C]#CC=Cc1cccc(CCl)c1	[C-]#CC=Cc1cccc(CCl)c1	78.5